# Bonds broken and formed (calculated, gas phase, 298.15 K, bond dissociation enthalpies in kJ/mol, ±2 kJ/mol)

CN=C(CN)CC(F)F + water (O) → NCO + CN=CCC(F)F: ΔH 36.8 kJ/mol
  broken: C-C in CN=C(CN)CC(F)F 334.0, O-H in water (O) 496.4
  formed: C-O in NCO 386.6, C-H in CN=CCC(F)F 407.0